**Isomers, calculated (gas phase, 298.15 K)**

C15H20N2O5 (±1.3 kJ/mol):

| isomer | relative enthalpy (kJ/mol) |
| --- | --- |
| CCO[C@@H]1C[C@@H](C(=O)O)OC[C@H]1Cc1ccncc1/C=N/O | 0.0 |
| CCO[C@@H]1C[C@@H](C(=O)O)OC[C@@H]1Cc1ccncc1/C=N/O | 1.8 |
| CCO[C@@H]1C[C@@H](C(=O)O)OC[C@@H]1Cc1ccncc1/C=N\O | 2.8 |
| CCO[C@@H]1C[C@@H](C(=O)O)OC[C@H]1Cc1ccncc1/C=N\O | 9.2 |

C11H9NO4 (±3 kJ/mol):

| isomer | relative enthalpy (kJ/mol) |
| --- | --- |
| COC(=O)c1cc2cccc(C(=O)O)c2[nH]1 | 0.0 |
| COC(=O)c1ccc2c(C(=O)O)c[nH]c2c1 | 10.4 |
| COC(=O)c1ccc2cc(C(N)=O)oc2c1 | 63.5 |
| CC(=O)Oc1ccc2cc(C(N)=O)oc2c1 | 69.1 |
| CC(=O)Oc1cccc(C(=O)OCC#N)c1 | 126.8 |
| N#Cc1ccc(COC(=O)OCC=O)cc1 | 170.7 |
| O=[N+]([O-])c1cccc2cc(CO)cc(O)c12 | 391.9 |
| CC(=O)OC1=C[C@@H]1c1ccc([N+](=O)[O-])cc1 | 603.8 |

C7H14ClN (±0.8 kJ/mol):

| isomer | relative enthalpy (kJ/mol) |
| --- | --- |
| CC[C@@H]1C[C@H](Cl)CCN1 | 0.0 |
| CC[C@@H]1C[C@@H](Cl)CCN1 | 1.4 |

C12H14F2N4O3 (±4 kJ/mol):

| isomer | relative enthalpy (kJ/mol) |
| --- | --- |
| COc1ccnc(O)c1[C@@](C)(OC)c1cn(C(F)F)nn1 | 0.0 |
| CCOC#C[C@@]1(C(F)F)c2nonc2C[C@]1(CN)C(N)=O | 249.8 |

C15H23N5O3 (±4 kJ/mol):

| isomer | relative enthalpy (kJ/mol) |
| --- | --- |
| O=C(N[C@@H]1CCCO1)n1cnc([C@H](O)N2CC[C@@H]3CCC[C@@H]32)n1 | 0.0 |
| CC(=O)Nc1nnc(N[C@@H]2CC[C@@H]3O[C@@H]4COCC[C@H]4C[C@H]32)[nH]1 | 9.0 |
| Nc1[nH]ncc1NC(=O)[C@@H]1CC[C@@H]1O[C@@H]1C[C@H]2CCN[C@H]2CO1 | 122.1 |
| Cc1cncc(NC[C@@]2(/C(=N/O)C(=O)O)CCCNCC2)c1N | 144.3 |
| CC[C@@]1([C@H](/C=N/O)Nc2cncc(C(N)=O)c2)COCC[C@@H]1N | 154.8 |
| CC(C)[C@@H]1C[C@@H]2C[C@@H](CO)[C@]2(/C(=N/O)C(=O)Nc2cc[nH]n2)N1 | 207.1 |

C8H11FO2 (±0.9 kJ/mol):

| isomer | relative enthalpy (kJ/mol) |
| --- | --- |
| C=CC/C=C/C(=O)OCCF | 0.0 |
| C=CC/C=C\C(=O)OCCF | 7.4 |